**Geometry and vibrations of O=[N+]([O-])c1nc(F)c[nH]1, C3H2FN3O2 (computed, isolated molecules, Å, at the energy minimum)**

11
O=[N+]([O-])c1nc(F)c[nH]1 C3H2FN3O2
C 1.431 -0.431 0.454
H 2.495 -0.558 0.427
F 0.676 -1.429 2.501
C -0.573 0.158 -0.154
O -2.739 0.689 -0.631
N -1.584 0.742 -0.997
N -0.771 -0.433 0.997
N 0.716 0.194 -0.536
C 0.472 -0.794 1.366
O -1.169 1.252 -2.037
H 1.046 0.610 -1.390

Vibrational wavenumbers, cm⁻¹: 85, 167, 204, 350, 407, 453, 568, 599, 654, 679, 712, 749, 769, 839, 1005, 1037, 1101, 1224, 1328, 1364, 1406, 1518, 1552, 1612, 1616, 3305, 3654
Zero-point energy: 41.4 kcal/mol
Entropy at 298.15 K (vibrations below 60 cm^-1 counted as 60): 348.9 J/(mol K)
Rotational constants (GHz): 4.544, 1.126, 0.903